Electron affinities of radicals (computed, isolated molecules, 298.15 K, ±2 kJ/mol)

radical	anion	electron affinity (kJ/mol)
CC(C)(C)CC([O])CC#N	CC(C)(C)CC([O-])CC#N	264
CC(C)(C)CC(O)[CH]C#N	CC(C)(C)CC(O)[CH-]C#N	192
FC(F)(F)c1cccc(OC[S])c1	FC(F)(F)c1cccc(OC[S-])c1	269
CC#CC1C[C]1C(C)=O	CC#CC1C[C-]1C(C)=O	182
[CH2]C(=O)C1CC1C#CC	[CH2-]C(=O)C1CC1C#CC	193
[NH]C(C(=O)OCC1CC1)C1CC1	[NH-]C(C(=O)OCC1CC1)C1CC1	130
N[C](C(=O)OCC1CC1)C1CC1	N[C-](C(=O)OCC1CC1)C1CC1	94
[C]#Cc1ccnc(C#C)n1	[C-]#Cc1ccnc(C#C)n1	372
[C]#Cc1nccc(C#C)n1	[C-]#Cc1nccc(C#C)n1	346
[NH]C(=O)C=[O+][O-]	[NH-]C(=O)C=[O+][O-]	372